Relaxed molecules: calculated positions (Å); atoms in the order of the SMILES, hydrogens last

C1CC([C@@H]2[C@@H]3CCC[C@@H]32)C1

atom x y z
C1 2.683 1.402 -0.594
C2 1.753 1.382 0.640
C3 0.745 0.550 -0.190
C4 -0.714 0.830 -0.015
C5 -1.604 0.141 0.990
C6 -1.149 -1.168 1.603
C7 -0.880 -2.139 0.432
C8 -1.520 -1.513 -0.827
C9 -1.829 -0.069 -0.488
C10 1.448 1.081 -1.464
H11 3.233 2.316 -0.803
H12 3.378 0.564 -0.574
H13 1.349 2.375 0.843
H14 2.130 0.955 1.567
H15 0.976 -0.507 -0.073
H16 -0.942 1.885 -0.131
H17 -2.276 0.762 1.565
H18 -0.268 -1.050 2.235
H19 -1.948 -1.551 2.237
H20 0.188 -2.285 0.289
H21 -1.299 -3.123 0.636
H22 -2.454 -2.021 -1.073
H23 -0.868 -1.608 -1.697
H24 -2.664 0.401 -0.989
H25 0.964 1.994 -1.811
H26 1.568 0.399 -2.304

Bonds of each atom but hydrogen, with their lengths:
C1: C2 1.545, C10 1.544, H11 1.087, H12 1.089
C2: C1 1.545, C3 1.548, H13 1.091, H14 1.088
C3: C2 1.548, C4 1.496, C10 1.549, H15 1.088
C4: C3 1.496, C5 1.509, C9 1.508, H16 1.086
C5: C4 1.509, C6 1.515, C9 1.510, H17 1.081
C6: C5 1.515, C7 1.545, H18 1.091, H19 1.090
C7: C6 1.545, C8 1.545, H20 1.087, H21 1.089
C8: C7 1.545, C9 1.515, H22 1.091, H23 1.091
C9: C4 1.508, C5 1.510, C8 1.515, H24 1.081
C10: C1 1.544, C3 1.549, H25 1.090, H26 1.089

Angles: C2–C1–C10 88°, C1–C2–C3 88°, C2–C3–C4 118°, C2–C3–C10 88°, C4–C3–C10 118°, C3–C4–C5 125°, C3–C4–C9 125°, C5–C4–C9 60°, C4–C5–C6 119°, C4–C5–C9 60°, C6–C5–C9 109°, C5–C6–C7 107°, C6–C7–C8 107°, C7–C8–C9 107°, C4–C9–C5 60°, C4–C9–C8 119°, C5–C9–C8 109°, C1–C10–C3 88°

C=CC/C=N\OC(=O)CC1CCC1

atom x y z
C1 -0.075 5.514 -0.850
C2 0.091 4.193 -0.876
C3 1.310 3.494 -0.340
C4 0.943 2.603 0.809
N5 0.464 1.421 0.747
O6 0.326 1.033 -0.607
C7 -0.142 -0.250 -0.771
O8 -0.301 -0.620 -1.898
C9 -0.412 -1.069 0.461
C10 -0.815 -2.481 0.107
C11 -1.020 -3.482 1.265
C12 -0.385 -4.571 0.372
C13 0.249 -3.441 -0.470
H14 0.680 6.170 -0.439
H15 -0.969 5.971 -1.249
H16 -0.676 3.553 -1.292
H17 1.760 2.887 -1.125
H18 2.038 4.229 -0.002
H19 1.049 2.963 1.825
H20 -1.184 -0.563 1.043
H21 0.479 -1.061 1.091
H22 -1.688 -2.473 -0.546
H23 -0.368 -3.238 2.105
H24 -2.031 -3.638 1.634
H25 0.279 -5.292 0.844
H26 -1.144 -5.107 -0.196
H27 1.241 -3.184 -0.095
H28 0.294 -3.556 -1.548

Bonds of each atom but hydrogen, with their lengths:
C1: C2 1.332, H14 1.081, H15 1.080
C2: C1 1.332, C3 1.504, H16 1.082
C3: C2 1.504, C4 1.500, H17 1.090, H18 1.088
C4: C3 1.500, N5 1.277, H19 1.083
N5: C4 1.277, O6 1.415
O6: N5 1.415, C7 1.376
C7: O6 1.376, O8 1.197, C9 1.504
O8: C7 1.197
C9: C7 1.504, C10 1.510, H20 1.091, H21 1.091
C10: C9 1.510, C11 1.544, C13 1.545, H22 1.090
C11: C10 1.544, C12 1.545, H23 1.091, H24 1.087
C12: C11 1.545, C13 1.545, H25 1.088, H26 1.089
C13: C10 1.545, C12 1.545, H27 1.091, H28 1.085

Angles: C1–C2–C3 124°, C2–C3–C4 111°, C3–C4–N5 127°, C4–N5–O6 110°, N5–O6–C7 114°, O6–C7–O8 116°, O6–C7–C9 118°, O8–C7–C9 125°, C7–C9–C10 111°, C9–C10–C11 118°, C9–C10–C13 119°, C11–C10–C13 88°, C10–C11–C12 88°, C11–C12–C13 88°, C10–C13–C12 88°

C4=N5 Z: C3 and O6 on the same side

CN(C)COC(=O)CP(C)C

atom x y z
C1 2.338 0.617 -2.461
N2 1.665 -0.575 -1.975
C3 2.345 -1.157 -0.833
C4 0.280 -0.400 -1.776
O5 0.039 0.581 -0.712
C6 -1.246 0.717 -0.351
O7 -2.149 0.109 -0.878
C8 -1.405 1.653 0.804
P9 -1.481 0.799 2.456
C10 -2.918 -0.309 2.198
C11 -0.124 -0.427 2.279
H12 3.353 0.358 -2.757
H13 1.814 1.001 -3.334
H14 2.389 1.411 -1.706
H15 3.354 -1.444 -1.126
H16 2.413 -0.466 0.016
H17 1.813 -2.051 -0.510
H18 -0.196 -0.023 -2.679
H19 -0.189 -1.333 -1.475
H20 -2.340 2.199 0.692
H21 -0.577 2.360 0.838
H22 -2.975 -0.991 3.047
H23 -2.846 -0.881 1.275
H24 -3.835 0.279 2.179
H25 -0.097 -1.034 3.183
H26 -0.255 -1.084 1.418
H27 0.831 0.089 2.189

Bonds of each atom but hydrogen, with their lengths:
C1: N2 1.453, H12 1.089, H13 1.088, H14 1.097
N2: C1 1.453, C3 1.451, C4 1.410
C3: N2 1.451, H15 1.089, H16 1.097, H17 1.089
C4: N2 1.410, O5 1.467, H18 1.088, H19 1.087
O5: C4 1.467, C6 1.342
C6: O5 1.342, O7 1.209, C8 1.495
O7: C6 1.209
C8: C6 1.495, P9 1.861, H20 1.089, H21 1.089
P9: C8 1.861, C10 1.833, C11 1.837
C10: P9 1.833, H22 1.090, H23 1.088, H24 1.089
C11: P9 1.837, H25 1.089, H26 1.091, H27 1.089

Angles: C1–N2–C3 112°, C1–N2–C4 114°, C3–N2–C4 114°, N2–C4–O5 110°, C4–O5–C6 115°, O5–C6–O7 123°, O5–C6–C8 112°, O7–C6–C8 125°, C6–C8–P9 114°, C8–P9–C10 101°, C8–P9–C11 101°, C10–P9–C11 99°

CO/C=C/[C@@H](O)[C@H]1CO1

atom x y z
C1 -2.711 0.374 -1.835
O2 -2.545 1.335 -0.807
C3 -1.508 1.117 0.030
C4 -0.618 0.122 -0.005
C5 0.486 0.039 1.003
O6 0.356 -1.090 1.851
C7 1.828 0.010 0.303
C8 2.987 -0.654 0.885
O9 2.217 -1.291 -0.151
H10 -3.565 0.697 -2.420
H11 -1.825 0.330 -2.470
H12 -2.902 -0.614 -1.413
H13 -1.463 1.888 0.787
H14 -0.656 -0.659 -0.753
H15 0.450 0.915 1.655
H16 0.606 -1.853 1.319
H17 1.989 0.798 -0.423
H18 3.979 -0.351 0.580
H19 2.893 -1.113 1.860

Bonds of each atom but hydrogen, with their lengths:
C1: O2 1.417, H10 1.084, H11 1.091, H12 1.091
O2: C1 1.417, C3 1.350
C3: O2 1.350, C4 1.335, H13 1.081
C4: C3 1.335, C5 1.497, H14 1.082
C5: C4 1.497, O6 1.418, C7 1.514, H15 1.093
O6: C5 1.418, H16 0.963
C7: C5 1.514, C8 1.457, O9 1.432, H17 1.083
C8: C7 1.457, O9 1.439, H18 1.081, H19 1.082
O9: C7 1.432, C8 1.439

Angles: C1–O2–C3 115°, O2–C3–C4 128°, C3–C4–C5 121°, C4–C5–O6 112°, C4–C5–C7 110°, O6–C5–C7 110°, C5–C7–C8 122°, C5–C7–O9 114°, C8–C7–O9 60°, C7–C8–O9 59°, C7–O9–C8 61°

C5 [C@@H]: H15, O6, C7 clockwise seen from C4
C3=C4 E: O2 and C5 on opposite sides

CC#CCOCOCc1cccs1

atom x y z
C1 -3.164 3.962 1.510
C2 -1.928 3.351 1.030
C3 -0.900 2.860 0.634
C4 0.344 2.255 0.149
O5 0.537 0.930 0.626
C6 -0.394 0.018 0.110
O7 -0.252 -0.176 -1.271
C8 0.997 -0.759 -1.635
C9 1.185 -2.137 -1.090
C10 2.083 -2.545 -0.142
C11 1.975 -3.929 0.167
C12 0.988 -4.541 -0.550
S13 0.193 -3.446 -1.599
H14 -3.118 4.137 2.583
H15 -3.330 4.917 1.016
H16 -4.017 3.320 1.304
H17 1.199 2.822 0.510
H18 0.356 2.268 -0.942
H19 -0.225 -0.907 0.661
H20 -1.414 0.378 0.247
H21 1.822 -0.134 -1.286
H22 0.995 -0.760 -2.723
H23 2.791 -1.871 0.316
H24 2.593 -4.440 0.888
H25 0.682 -5.573 -0.515

Bonds of each atom but hydrogen, with their lengths:
C1: C2 1.460, H14 1.088, H15 1.088, H16 1.087
C2: C1 1.460, C3 1.206
C3: C2 1.206, C4 1.466
C4: C3 1.466, O5 1.421, H17 1.088, H18 1.091
O5: C4 1.421, C6 1.402
C6: O5 1.402, O7 1.402, H19 1.090, H20 1.090
O7: C6 1.402, C8 1.426
C8: O7 1.426, C9 1.494, H21 1.092, H22 1.088
C9: C8 1.494, C10 1.368, S13 1.719
C10: C9 1.368, C11 1.422, H23 1.079
C11: C10 1.422, C12 1.365, H24 1.078
C12: C11 1.365, S13 1.712, H25 1.077
S13: C9 1.719, C12 1.712

Angles: C1–C2–C3 179°, C2–C3–C4 180°, C3–C4–O5 113°, C4–O5–C6 113°, O5–C6–O7 113°, C6–O7–C8 113°, O7–C8–C9 113°, C8–C9–C10 128°, C8–C9–S13 121°, C10–C9–S13 111°, C9–C10–C11 113°, C10–C11–C12 112°, C11–C12–S13 112°, C9–S13–C12 92°

C[S@@](=O)c1cc(C(F)F)no1

atom x y z
C1 1.491 1.712 -1.955
S2 1.623 -0.073 -1.786
O3 2.808 -0.365 -0.961
C4 0.240 -0.232 -0.675
C5 0.214 -0.711 0.589
C6 -1.171 -0.656 0.901
C7 -1.864 -1.052 2.160
F8 -1.636 -2.363 2.413
F9 -1.354 -0.351 3.202
N10 -1.895 -0.193 -0.084
O11 -0.994 0.081 -1.109
H12 0.521 1.952 -2.386
H13 2.291 2.015 -2.626
H14 1.617 2.162 -0.974
H15 1.043 -1.045 1.184
H16 -2.936 -0.881 2.107

Bonds of each atom but hydrogen, with their lengths:
C1: S2 1.798, H12 1.088, H13 1.087, H14 1.087
S2: C1 1.798, O3 1.473, C4 1.781
O3: S2 1.473
C4: S2 1.781, C5 1.352, O11 1.345
C5: C4 1.352, C6 1.421, H15 1.074
C6: C5 1.421, C7 1.491, N10 1.307
C7: C6 1.491, F8 1.355, F9 1.355, H16 1.087
F8: C7 1.355
F9: C7 1.355
N10: C6 1.307, O11 1.392
O11: C4 1.345, N10 1.392

Angles: C1–S2–O3 108°, C1–S2–C4 95°, O3–S2–C4 105°, S2–C4–C5 129°, S2–C4–O11 119°, C5–C4–O11 111°, C4–C5–C6 102°, C5–C6–C7 129°, C5–C6–N10 113°, C7–C6–N10 118°, C6–C7–F8 110°, C6–C7–F9 110°, F8–C7–F9 107°, C6–N10–O11 105°, C4–O11–N10 108°

C=C[C@@H](OC)OC/C=C/CF

atom x y z
C1 -1.890 2.146 -0.687
C2 -1.846 1.897 0.619
C3 -0.784 1.085 1.300
O4 -1.333 0.140 2.187
C5 -2.134 -0.845 1.551
O6 0.029 0.494 0.332
C7 1.193 -0.096 0.881
C8 1.984 -0.764 -0.192
C9 1.611 -0.834 -1.466
C10 2.402 -1.510 -2.532
F11 3.578 -2.042 -2.033
H12 -1.137 1.750 -1.351
H13 -2.679 2.752 -1.109
H14 -2.596 2.300 1.289
H15 -0.182 1.726 1.952
H16 -2.504 -1.490 2.341
H17 -2.976 -0.394 1.023
H18 -1.548 -1.431 0.842
H19 1.801 0.677 1.367
H20 0.919 -0.823 1.651
H21 2.915 -1.218 0.121
H22 0.679 -0.384 -1.785
H23 1.834 -2.329 -2.978
H24 2.669 -0.807 -3.324

Bonds of each atom but hydrogen, with their lengths:
C1: C2 1.330, H12 1.079, H13 1.081
C2: C1 1.330, C3 1.500, H14 1.083
C3: C2 1.500, O4 1.408, O6 1.395, H15 1.095
O4: C3 1.408, C5 1.420
C5: O4 1.420, H16 1.085, H17 1.091, H18 1.091
O6: C3 1.395, C7 1.416
C7: O6 1.416, C8 1.491, H19 1.097, H20 1.094
C8: C7 1.491, C9 1.329, H21 1.082
C9: C8 1.329, C10 1.490, H22 1.083
C10: C9 1.490, F11 1.384, H23 1.092, H24 1.092
F11: C10 1.384

Angles: C1–C2–C3 125°, C2–C3–O4 112°, C2–C3–O6 109°, O4–C3–O6 112°, C3–O4–C5 114°, C3–O6–C7 113°, O6–C7–C8 110°, C7–C8–C9 124°, C8–C9–C10 124°, C9–C10–F11 112°

C3 [C@@H]: H15, O4, O6 clockwise seen from C2
C8=C9 E: C7 and C10 on opposite sides

N[C@@H](Cl)Cc1ccncc1

atom x y z
N1 -0.349 -0.797 2.243
C2 -0.060 0.574 2.057
Cl3 1.750 0.944 2.079
C4 -0.653 1.121 0.763
C5 -0.230 0.366 -0.465
C6 0.890 0.740 -1.202
C7 1.249 -0.009 -2.316
N8 0.583 -1.087 -2.735
C9 -0.491 -1.440 -2.026
C10 -0.934 -0.755 -0.901
H11 0.008 -1.137 3.123
H12 0.030 -1.364 1.495
H13 -0.431 1.143 2.903
H14 -1.736 1.062 0.872
H15 -0.374 2.170 0.674
H16 1.477 1.600 -0.912
H17 2.116 0.271 -2.900
H18 -1.027 -2.312 -2.377
H19 -1.818 -1.088 -0.375

Bonds of each atom but hydrogen, with their lengths:
N1: C2 1.413, H11 1.009, H12 1.012
C2: N1 1.413, Cl3 1.848, C4 1.525, H13 1.085
Cl3: C2 1.848
C4: C2 1.525, C5 1.502, H14 1.090, H15 1.089
C5: C4 1.502, C6 1.392, C10 1.394
C6: C5 1.392, C7 1.390, H16 1.081
C7: C6 1.390, N8 1.335, H17 1.082
N8: C7 1.335, C9 1.334
C9: N8 1.334, C10 1.390, H18 1.082
C10: C5 1.394, C9 1.390, H19 1.081

Angles: N1–C2–Cl3 113°, N1–C2–C4 112°, Cl3–C2–C4 109°, C2–C4–C5 114°, C4–C5–C6 122°, C4–C5–C10 121°, C6–C5–C10 117°, C5–C6–C7 119°, C6–C7–N8 124°, C7–N8–C9 117°, N8–C9–C10 124°, C5–C10–C9 119°

C2 [C@@H]: H13, Cl3, C4 clockwise seen from N1